Computed forces (±0.009 eV/Å), one bond to hydrogen stretched or pressed. Atoms in the order of the SMILES, hydrogens last

molecule              bond     relaxed length (Å)  length (Å)  force on H, away from its neighbour (eV/Å)  energy above the relaxed shape (eV)
CO/C(CN)=N/CC(C)(C)C  C10–H24  1.090               1.200       -2.602                                      0.157